**Fish of single atoms of C, C15, calculated**

Start (Å):
C 4.11 -0.04 0.03
C 2.70 0.71 0.04
C 1.51 1.29 0.11
C 0.19 1.96 -0.06
C -0.96 1.16 0.02
C -2.05 0.37 -0.05
C -2.99 -0.67 -0.01
C -3.98 -1.51 -0.07
C -4.16 0.11 -0.06
C -4.10 1.45 0.03
C -3.02 0.66 -0.03
C -0.89 -1.24 -0.13
C 0.28 -1.83 0.08
C 1.55 -1.11 -0.01
C 2.87 -0.65 -0.06

Relaxed: C15
Energy released: 2069 kJ/mol, ±2%

Relaxed positions (Å):
C (1.23, -2.57, -0.15); C (0.48, -1.48, -0.10); C (-0.23, -0.47, -0.05); C (-1.00, 0.63, 0.01); C (-1.70, 1.63, 0.06); C (-2.50, 2.77, 0.12); C (-3.90, 2.86, 0.09); C (-4.82, 3.81, 0.13); C (-3.93, 4.80, 0.22); C (-2.70, 5.30, 0.29); C (-2.12, 4.11, 0.23); C (4.18, -6.77, -0.31); C (3.43, -5.70, -0.28); C (2.69, -4.66, -0.24); C (1.95, -3.59, -0.20)

---

**Pair of linked rings of single atoms of H and Li, H12Li12**

Start (Å):
H (3.40, 0.01, 0.05); Li (2.88, 1.55, -0.07); H (1.55, 2.69, -0.04); Li (0.04, 3.25, -0.01); H (-1.73, 2.92, -0.07); Li (-2.75, 1.62, 0.01); H (-3.26, -0.09, 0.04); Li (-2.94, -1.65, -0.00); H (-1.69, -2.73, -0.01); Li (-0.00, -3.23, 0.10); H (1.61, -2.81, -0.01); Li (2.71, -1.78, 0.03); H (6.81, -0.07, -0.03); Li (6.14, -0.05, 1.67); H (5.01, 0.01, 2.80); Li (3.47, -0.10, 3.25); H (1.70, 0.01, 2.84); Li (0.57, 0.12, 1.56); H (0.20, -0.08, 0.06); Li (0.59, 0.11, -1.51); H (1.78, 0.00, -2.92); Li (3.34, 0.03, -3.16); H (4.95, 0.02, -2.74); Li (6.19, 0.02, -1.71)

Relaxed: H12Li12
Energy released: 119 kcal/mol, ±2%

Heated to 2200 K, 1.5 ps at each temperature: H5Li7, 2 H2Li2, HLi and 2 H

---

**Pair of linked rings of single atoms of Mg and O, Mg15O9**

Start (Å):
O 3.89 -0.02 -0.00
Mg 3.23 2.01 -0.10
Mg 1.87 3.16 -0.03
Mg 0.05 3.80 0.11
Mg -1.97 3.44 -0.00
O -3.28 1.93 0.02
O -3.66 -0.01 0.03
Mg -3.24 -1.78 0.01
Mg -1.87 -3.40 0.06
Mg -0.00 -3.72 -0.02
Mg 1.85 -3.26 -0.05
O 3.28 -1.81 -0.05
Mg 7.79 0.07 0.02
Mg 7.14 -0.00 1.83
Mg 5.75 0.12 3.30
O 3.85 0.03 3.79
Mg 2.03 0.01 3.51
O 0.64 -0.03 1.77
Mg 0.06 0.12 -0.03
O 0.62 0.05 -1.94
O 1.93 0.04 -3.36
O 3.95 0.01 -3.69
Mg 5.75 0.05 -3.23
Mg 7.13 0.04 -1.89

Relaxed: Mg15O9
Energy released: 6338 kJ/mol, ±2%

Relaxed positions (Å):
O (6.90, 0.61, 0.30); Mg (5.18, -0.20, 0.02); Mg (3.09, -1.05, -1.77); Mg (2.44, 1.99, -0.19); Mg (-1.11, 1.74, -1.77); O (-1.57, -0.21, -1.29); O (-2.04, 0.86, -0.24); Mg (-2.09, -0.95, 0.52); Mg (-1.76, -3.93, 0.81); Mg (1.16, -2.72, 0.50); Mg (3.48, -1.67, 2.52); O (4.92, -0.43, 1.97); Mg (6.94, 1.81, -1.12); Mg (6.76, 0.29, 2.17); Mg (3.59, 1.01, 2.32); O (2.40, -0.17, 3.19); Mg (0.80, -0.87, 2.63); O (-0.19, -1.18, 1.08); Mg (0.33, -0.37, -0.68); O (0.86, 1.42, -1.07); O (1.53, -1.79, -1.12); O (-0.48, 2.56, -3.28); Mg (1.27, 2.23, -2.89); Mg (4.38, 1.89, -2.57)

Heated to 2200 K, 1.5 ps at each temperature: Mg12O9 and 3 Mg

---

**Stick-man of single atoms of N, N18**

Start (Å):
N 0.65 1.31 0.07
N -0.72 1.17 0.03
N -1.42 0.08 0.03
N -0.86 -1.26 0.12
N 0.80 -1.29 0.01
N -0.02 -2.78 -0.02
N -0.02 -4.29 -0.09
N -0.07 -5.57 -0.02
N -3.25 -0.11 -0.01
N -2.24 -0.91 -0.00
N 2.04 -1.90 -0.00
N 3.32 -1.36 0.05
N -2.30 -9.31 0.02
N -1.47 -8.16 -0.02
N -1.06 -7.14 0.10
N 0.99 -7.29 -0.03
N 1.64 -8.19 -0.01
N 2.31 -9.32 0.06

Relaxed: 2 N6 and 3 N2
Energy released: 34.1 eV, ±2%

Heated to 2200 K, 1.5 ps at each temperature: 9 N2